## Dissociation curves, computed (isolated molecules, molecules kept rigid in the shapes that they have in contact, zero with the same shapes far apart, ±0.1 kcal/mol)

### CC(=O)OC[SiH3] and 2-pyridone, O=c1cccc[nH]1, O···H

distance (Å): interaction energy (kcal/mol)
1.49: -4.7
1.69: -10.0
1.89: -11.2
2.09: -10.6
2.29: -9.3
2.59: -7.2
2.89: -5.5
3.39: -3.5
3.89: -2.3
4.89: -1.1
5.89: -0.6
7.89: -0.2

### 1-butene, C=CCC and methanethiol, CS, C···S

3.40: -1.3
3.60: -2.5
3.80: -2.8
4.00: -2.7
4.20: -2.3
4.50: -1.8
4.80: -1.3
5.30: -0.8
5.80: -0.5
6.80: -0.2
7.80: -0.1
9.80: 0.0

### N#CC/C=C/N and c1cnc[nH]1, C···C

2.81: -7.8
3.01: -11.2
3.21: -12.0
3.41: -11.5
3.61: -10.4
3.91: -8.5
4.21: -6.7
4.71: -4.6
5.21: -3.1
6.21: -1.6
7.21: -1.0
9.21: -0.4

### C=C[C@@H](F)CS and chlorobenzene, Clc1ccccc1, S···C

3.18: -2.4
3.38: -4.2
3.58: -4.7
3.78: -4.4
3.98: -3.9
4.28: -3.0
4.58: -2.3
5.08: -1.4
5.58: -0.9
6.58: -0.4
7.58: -0.2
9.58: -0.1

### CC(=O)F and methanethiol, CS, C···S

3.02: -2.2
3.22: -3.8
3.42: -4.1
3.62: -3.9
3.82: -3.4
4.12: -2.7
4.42: -2.1
4.92: -1.3
5.42: -0.9
6.42: -0.4
7.42: -0.2
9.42: -0.1

### COCCC#N and dimethyl sulfide, CSC, C···S

3.12: -3.1
3.32: -4.8
3.52: -5.2
3.72: -5.0
3.92: -4.5
4.22: -3.6
4.52: -2.8
5.02: -1.8
5.52: -1.2
6.52: -0.6
7.52: -0.3
9.52: -0.1